Computed positions (Å), relaxed positions (Å), forces (kcal/mol/Å, ±0.2) and work on the way back, half of force times distance (kcal/mol), distorted molecules. Atoms in the order of the SMILES, hydrogens last

O=C(O)CO/C=C\c1ccc(Cl)cc1

O1: at (-2.329, 0.452, -2.691); relaxed (-2.424, 0.457, -2.705); force (20.9, 63.7, -21.2); work (-0.7)
C2: at (-2.714, -0.609, -2.428); relaxed (-2.764, -0.664, -2.453); force (-49.9, -78.8, 5.2); work (3.3)
O3: at (-3.694, -1.330, -3.179); relaxed (-3.675, -1.357, -3.163); force (18.1, 39.0, -0.8); work (-0.4)
C4: at (-2.253, -1.441, -1.210); relaxed (-2.260, -1.505, -1.300); force (-45.2, -49.0, -101.0); work (6.3)
O5: at (-1.225, -0.919, -0.589); relaxed (-1.191, -0.904, -0.624); force (67.9, 46.0, 56.3); work (0.5)
C6: at (-1.482, 0.203, 0.182); relaxed (-1.533, 0.160, 0.157); force (-128.3, -60.2, -60.1); work (5.3)
C7: at (-0.727, 0.884, 0.927); relaxed (-0.654, 0.846, 0.897); force (158.6, -30.5, -4.1); work (6.4)
C8: at (0.770, 0.698, 0.998); relaxed (0.788, 0.663, 1.034); force (-7.6, -46.1, -6.6); work (0.6)
C9: at (1.542, -0.305, 0.371); relaxed (1.526, -0.311, 0.348); force (4.0, 26.6, 0.1); work (-0.1)
C10: at (2.958, -0.384, 0.516); relaxed (2.898, -0.423, 0.528); force (-60.3, 3.3, 11.1); work (1.8)
C11: at (3.502, 0.491, 1.445); relaxed (3.551, 0.441, 1.396); force (27.4, -27.3, -34.1); work (2.2)
Cl12: at (5.217, 0.284, 1.585); relaxed (5.264, 0.300, 1.615); force (7.6, 12.3, 12.9); work (0.5)
C13: at (2.756, 1.467, 2.092); relaxed (2.849, 1.419, 2.087); force (176.8, -12.1, 35.8); work (8.4)
C14: at (1.499, 1.425, 1.876); relaxed (1.479, 1.520, 1.900); force (-164.3, 135.4, 51.1); work (8.7)
H15: at (-4.008, -0.745, -3.932); relaxed (-3.973, -0.776, -3.874); force (17.4, -19.4, 32.4); work (1.5)
H16: at (-1.973, -2.406, -1.691); relaxed (-1.903, -2.455, -1.691); force (6.5, 11.6, 9.7); work (-0.1)
H17: at (-3.124, -1.731, -0.687); relaxed (-3.100, -1.712, -0.630); force (-22.7, 3.9, 30.9); work (0.6)
H18: at (-2.569, 0.461, 0.207); relaxed (-2.581, 0.431, 0.150); force (19.8, -7.0, -6.4); work (0.2)
H19: at (-1.109, 1.670, 1.395); relaxed (-1.087, 1.656, 1.468); force (-35.3, 71.5, 47.4); work (0.8)
H20: at (0.968, -0.887, -0.278); relaxed (1.025, -0.983, -0.330); force (-2.0, -30.6, -25.4); work (2.1)
H21: at (3.512, -1.153, -0.011); relaxed (3.462, -1.176, -0.002); force (1.5, 6.9, 4.7); work (-0.1)
H22: at (3.375, 2.121, 2.772); relaxed (3.371, 2.086, 2.757); force (-32.7, -11.8, -16.4); work (0.4)
H23: at (0.917, 2.329, 2.403); relaxed (0.929, 2.282, 2.438); force (21.8, -47.5, -21.5); work (0.9)

Sum of the work: 49.3 kcal/mol. Energy above the relaxed shape: 49.0 kcal/mol

CN(CCC(=O)O)C(=O)CN

C1: at (-0.531, -0.441, -1.914); relaxed (-0.442, -0.345, -1.828); force (70.7, -60.2, -78.5); work (-3.1)
N2: at (-0.195, 0.110, -0.732); relaxed (0.000, 0.302, -0.604); force (118.4, 53.1, 178.0); work (28.0)
C3: at (-0.874, 1.123, -0.156); relaxed (-0.862, 1.328, -0.032); force (-5.9, 140.9, 97.2); work (20.4)
C4: at (-1.323, 0.941, 1.387); relaxed (-1.401, 0.939, 1.334); force (-53.7, -23.0, -103.4); work (4.9)
C5: at (-2.255, -0.204, 1.258); relaxed (-2.362, -0.211, 1.272); force (-115.5, -82.1, -46.8); work (6.1)
O6: at (-2.925, -0.609, 0.215); relaxed (-2.862, -0.663, 0.272); force (77.3, 49.3, 84.1); work (3.5)
O7: at (-2.606, -0.848, 2.421); relaxed (-2.641, -0.694, 2.497); force (55.5, 51.4, 2.6); work (3.1)
C8: at (1.215, 0.255, -0.018); relaxed (1.258, 0.201, -0.103); force (-76.2, -248.7, -290.6); work (17.4)
O9: at (1.614, 0.878, 0.783); relaxed (1.619, 0.875, 0.853); force (55.8, 176.2, 206.9); work (7.1)
C10: at (2.114, -0.784, -0.771); relaxed (2.214, -0.795, -0.762); force (67.2, 1.0, 11.7); work (3.4)
N11: at (3.601, -0.883, -0.203); relaxed (3.520, -0.856, -0.142); force (-48.1, 3.1, 87.0); work (4.6)
H12: at (0.226, -1.399, -2.051); relaxed (0.151, -1.231, -2.026); force (-54.3, 50.0, -0.3); work (6.2)
H13: at (-0.199, 0.305, -2.711); relaxed (-0.360, 0.328, -2.685); force (-30.7, -28.3, 1.1); work (2.2)
H14: at (-1.556, -0.779, -1.794); relaxed (-1.479, -0.647, -1.709); force (-3.7, 2.4, -22.2); work (-0.9)
H15: at (-1.627, 1.467, -0.767); relaxed (-1.683, 1.492, -0.726); force (-49.0, 14.3, -22.5); work (1.1)
H16: at (-0.270, 2.348, 0.175); relaxed (-0.293, 2.251, 0.071); force (-15.9, -72.5, -41.2); work (5.8)
H17: at (-0.473, 0.691, 1.885); relaxed (-0.583, 0.692, 2.007); force (47.4, -11.2, 44.2); work (0.1)
H18: at (-1.903, 1.764, 1.798); relaxed (-1.933, 1.781, 1.783); force (8.7, 5.5, -1.5); work (-0.1)
H19: at (-3.246, -1.488, 2.206); relaxed (-3.282, -1.405, 2.371); force (-29.7, -28.2, -16.2); work (-2.0)
H20: at (1.753, -1.847, -0.621); relaxed (1.765, -1.789, -0.740); force (1.8, 32.7, -19.6); work (2.1)
H21: at (2.272, -0.386, -1.857); relaxed (2.331, -0.531, -1.814); force (-12.7, -29.1, 40.6); work (2.6)
H22: at (3.971, 0.085, -0.114); relaxed (3.917, 0.074, -0.126); force (-9.5, -14.6, -6.5); work (0.4)
H23: at (3.508, -1.124, 1.001); relaxed (3.406, -1.098, 0.834); force (2.3, 18.0, -103.9); work (8.8)

Sum of the work: 121.9 kcal/mol. Energy above the relaxed shape: 136.0 kcal/mol

COCC(=O)/N=C/c1ccc(C#N)cc1

C1: at (4.032, 1.281, 3.092); relaxed (3.910, 1.338, 3.170); force (-169.0, 127.9, 185.5); work (21.2)
O2: at (3.369, 2.142, 2.235); relaxed (3.318, 2.148, 2.169); force (-28.1, -33.5, -80.1); work (3.3)
C3: at (2.724, 1.321, 1.154); relaxed (2.707, 1.408, 1.163); force (4.4, 114.9, 12.4); work (5.0)
C4: at (1.396, 0.841, 1.519); relaxed (1.375, 0.804, 1.555); force (-73.1, -64.9, 91.9); work (3.6)
O5: at (0.818, 0.781, 2.664); relaxed (0.917, 0.814, 2.670); force (60.1, 23.7, -84.3); work (3.1)
N6: at (0.788, 0.140, 0.424); relaxed (0.743, 0.174, 0.449); force (-92.6, 40.5, 21.9); work (3.0)
C7: at (-0.567, 0.312, 0.502); relaxed (-0.529, 0.287, 0.414); force (195.2, -167.7, -237.2); work (16.2)
C8: at (-1.358, -0.304, -0.644); relaxed (-1.340, -0.336, -0.635); force (72.2, -16.5, 35.0); work (1.1)
C9: at (-0.691, -1.101, -1.637); relaxed (-0.747, -1.075, -1.663); force (-247.8, 46.3, 1.9); work (7.5)
C10: at (-1.496, -1.624, -2.643); relaxed (-1.535, -1.660, -2.638); force (12.3, -26.3, -5.6); work (0.2)
C11: at (-2.898, -1.474, -2.618); relaxed (-2.926, -1.506, -2.590); force (-26.1, 20.6, 11.9); work (0.2)
C12: at (-3.748, -2.069, -3.612); relaxed (-3.742, -2.111, -3.603); force (-26.8, -37.9, -46.5); work (0.5)
N13: at (-4.422, -2.635, -4.407); relaxed (-4.401, -2.597, -4.422); force (35.5, 33.5, 43.2); work (0.7)
C14: at (-3.558, -0.729, -1.613); relaxed (-3.524, -0.768, -1.570); force (140.7, -20.4, 23.5); work (3.3)
C15: at (-2.701, -0.246, -0.543); relaxed (-2.725, -0.186, -0.596); force (-72.2, 17.7, -44.8); work (2.6)
H16: at (4.672, 0.713, 2.709); relaxed (4.647, 0.661, 2.728); force (120.7, -111.4, -73.2); work (0.7)
H17: at (4.434, 2.030, 3.865); relaxed (4.413, 2.013, 3.856); force (5.3, -32.4, -25.6); work (0.3)
H18: at (3.162, 0.766, 3.807); relaxed (3.160, 0.762, 3.710); force (54.1, 8.9, -45.6); work (2.1)
H19: at (2.507, 2.056, 0.286); relaxed (2.533, 2.070, 0.314); force (12.8, -22.6, 29.0); work (0.4)
H20: at (3.351, 0.578, 0.746); relaxed (3.343, 0.588, 0.804); force (17.0, -24.9, -3.7); work (-0.3)
H21: at (-1.036, 0.775, 1.122); relaxed (-1.061, 0.855, 1.181); force (-114.7, 130.0, 176.0); work (11.8)
H22: at (0.215, -1.226, -1.701); relaxed (0.328, -1.178, -1.681); force (214.3, -24.0, -2.9); work (11.5)
H23: at (-1.040, -2.300, -3.410); relaxed (-1.089, -2.233, -3.438); force (-12.4, 20.7, 15.6); work (0.8)
H24: at (-4.548, -0.692, -1.513); relaxed (-4.597, -0.657, -1.546); force (-85.9, 6.1, 0.5); work (2.2)
H25: at (-3.170, 0.378, 0.218); relaxed (-3.180, 0.388, 0.201); force (4.0, -8.2, 1.0); work (-0.1)

Sum of the work: 101.1 kcal/mol. Energy above the relaxed shape: 93.8 kcal/mol

OCC#CC(F)F

O1: at (-1.136, 0.012, 2.398); relaxed (-1.136, 0.012, 2.398); force (169.9, -21.4, 112.4); work (0.0)
C2: at (-0.061, 0.671, 1.759); relaxed (-0.061, 0.671, 1.759); force (1.7, -1.5, 3.4); work (0.0)
C3: at (0.162, 0.191, 0.392); relaxed (0.162, 0.191, 0.392); force (-0.4, -1.0, -1.5); work (0.0)
C4: at (0.300, -0.192, -0.742); relaxed (0.300, -0.192, -0.742); force (-0.1, 0.7, 1.4); work (0.0)
C5: at (0.487, -0.704, -2.097); relaxed (0.487, -0.704, -2.097); force (0.4, -0.1, -0.8); work (0.0)
F6: at (-0.669, -0.610, -2.800); relaxed (-0.669, -0.610, -2.800); force (0.2, -0.1, 0.2); work (0.0)
F7: at (1.419, 0.031, -2.753); relaxed (1.419, 0.031, -2.753); force (-0.2, -0.2, 0.3); work (0.0)
H8: at (-1.826, 0.111, 1.921); relaxed (-1.920, 0.125, 1.856); force (-170.6, 22.8, -114.9); work (11.9)
H9: at (-0.210, 1.752, 1.735); relaxed (-0.210, 1.752, 1.735); force (-0.5, 0.1, 0.2); work (0.0)
H10: at (0.821, 0.470, 2.363); relaxed (0.821, 0.470, 2.363); force (-0.1, 0.5, -0.7); work (0.0)
H11: at (0.807, -1.744, -2.112); relaxed (0.807, -1.744, -2.112); force (-0.2, 0.3, 0.1); work (0.0)

Sum of the work: 11.9 kcal/mol. Energy above the relaxed shape: 10.3 kcal/mol